## Geometry (calculated, isolated molecules, Å, at the energy minimum)

29
C9H13F4NO2
H 0.973 -1.318 2.759
F 2.937 1.642 -0.184
O -2.004 -1.442 1.935
H 1.545 -0.197 -1.406
C -0.833 -1.482 1.625
H -0.793 1.745 -1.660
F 1.371 2.991 -0.789
H -2.103 -1.709 -0.777
F 2.509 1.932 -2.276
F -0.340 -1.366 -2.635
N -0.310 1.378 0.938
C 0.492 0.293 0.372
H -0.254 -2.394 3.461
C -0.197 0.897 -1.998
C 1.947 1.808 -1.070
H -2.212 -0.034 -0.268
H 0.299 -1.761 -0.135
C -1.083 -0.329 -2.049
C 0.212 -2.065 2.538
H 0.702 -2.908 2.050
H 0.174 1.116 -2.999
C 0.969 0.656 -1.041
H -1.935 -0.157 -2.705
H 1.366 0.099 1.001
O -0.405 1.128 2.349
C -0.361 -0.985 0.264
H -1.349 1.011 2.487
C -1.538 -0.783 -0.682
H 0.221 2.239 0.896

Structure: CC(=O)[C@H]1C[C@H](F)C[C@@H](C(F)(F)F)[C@H]1NO

26
C9H12F4O
H 0.294 1.306 2.996
C -0.607 -0.404 2.081
F -1.483 -0.646 3.142
H 1.679 -2.700 -1.967
H -1.195 -0.604 -1.324
H -1.521 -1.886 0.828
O 1.499 -1.493 0.238
H -2.279 -0.298 0.783
H -1.119 1.601 -0.421
C -0.244 1.064 2.081
H 0.275 -1.018 2.249
F 0.706 2.838 -1.665
C -0.538 -0.448 -0.468
F 1.762 0.965 -1.784
H 1.540 0.885 0.879
C 0.676 -1.360 -0.642
C 0.769 -2.111 -1.941
C -0.175 1.048 -0.413
C 0.545 1.511 -1.657
C -1.317 -0.815 0.805
F -0.139 1.193 -2.769
C 0.591 1.419 0.855
H -1.171 1.644 2.082
H -0.101 -2.763 -2.040
H 0.743 -1.413 -2.778
H 0.809 2.487 0.851

Structure: CC(=O)[C@H]1C[C@H](F)CC[C@H]1C(F)(F)F

25
C8H14FNO
O 2.556 -0.003 -1.764
H 0.633 1.780 0.584
H 0.524 0.271 -2.232
H -3.028 0.755 1.092
H 4.070 -0.915 0.034
C 2.177 -0.213 -0.632
H 1.129 0.539 1.742
C 0.697 -0.167 -0.278
H 2.733 -1.268 1.168
H 0.446 -1.198 0.018
F -1.045 -0.509 2.225
H -1.084 1.488 2.206
C 0.448 0.758 0.918
H -2.050 1.611 -0.096
C -2.175 -0.535 -0.402
H -1.146 -1.449 -2.047
H 3.373 0.365 1.033
C -2.114 0.699 0.500
C 3.149 -0.542 0.471
C -1.315 -0.435 -1.660
N -0.074 0.286 -1.415
H -1.856 0.119 -2.429
H -1.885 -1.406 0.187
C -0.956 0.680 1.483
H -3.206 -0.711 -0.708

Structure: CC(=O)[C@H]1C[C@H](F)CCCN1

32
C9H12BN3O6S
C 0.512 0.798 -1.555
N 0.944 0.402 -0.313
H -0.433 0.852 3.779
O 3.085 -0.456 -1.061
O -0.635 0.665 -1.947
H 3.133 2.953 -5.026
O 0.271 0.634 1.901
H 3.978 -0.657 -0.777
H -1.639 -2.566 2.079
H -1.656 1.035 2.475
B 2.316 -0.048 -0.019
H 2.103 0.170 1.883
C -0.789 0.474 2.827
H -1.006 0.696 0.289
S 1.339 1.529 -4.118
N 2.475 2.236 -1.948
H 0.433 -1.878 1.059
C -3.420 -1.650 0.073
N 3.180 2.851 -2.940
C -0.129 0.138 0.629
C 1.501 1.508 -2.411
H -2.991 -1.096 -0.765
C 2.702 2.562 -4.119
H -3.118 -2.692 -0.029
H -4.501 -1.563 0.035
O -3.573 -0.250 1.993
H -0.793 -1.719 -0.212
C -2.922 -1.047 1.361
C -0.464 -1.337 0.753
O 2.754 -0.166 1.254
C -1.536 -1.507 1.831
O -1.120 -0.872 3.022

Structure: CC(=O)[C@H]1C[C@H](N(B(O)O)C(=O)c2nncs2)OCO1